Proton affinities, calculated (isolated molecules, 298.15 K, ±2 kJ/mol):

COc1cccc(S(=O)(=O)NCC2CC2)c1

ion formed: atom | proton affinity (kJ/mol)
COc1cccc(S(=O)(=[OH+])NCC2CC2)c1: O | 843
C[OH+]c1cccc(S(=O)(=O)NCC2CC2)c1: O | 767

CSCSCC(C)(C)C

CSC[SH+]CC(C)(C)C: S | 856
C[SH+]CSCC(C)(C)C: S | 845

CS(=O)(=O)c1c[nH]c2cc(F)ccc12

CS(=O)(=[OH+])c1c[nH]c2cc(F)ccc12: O | 845

c1cc(CSCc2ccncc2)ccn1

c1cc(CSCc2cc[nH+]cc2)ccn1: N | 958
c1cc(C[SH+]Cc2ccncc2)ccn1: S | 822